## Geometry (calculated, isolated molecules, Å, at the energy minimum)

23
C8H13ClS
H 1.3511 2.9329 -0.8890
C -1.0000 -0.2455 1.2216
C 1.9575 -2.1791 -2.7501
H 0.1803 0.4845 2.8939
H 2.1230 -0.4737 -1.5662
C 0.1761 -0.1418 0.2338
H -1.5654 0.5888 3.1319
C 1.3153 1.9918 -0.3594
H 1.0992 -0.3218 0.7887
H -0.9960 -1.2731 1.5954
H -0.7504 1.7330 2.0641
C -2.3549 0.0246 0.5764
H 2.1593 1.7415 0.2709
C -0.7673 0.6954 2.3980
H -2.5338 -0.6178 -0.2849
H -3.1500 -0.1516 1.2999
S 0.0077 -1.5088 -0.9723
C 1.5196 -1.3374 -1.8139
C 0.2701 1.1712 -0.4699
H 2.8923 -2.0450 -3.2682
H -2.4317 1.0620 0.2498
H -0.5593 1.4350 -1.1151
Cl 1.0573 -3.5648 -3.2354
SMILES: C=C[C@H](S/C=C\Cl)C(C)C

21
C8H11ClS
C -1.2000 -0.6972 -1.0425
H -3.2886 -0.1160 -1.5340
C 1.1602 -1.0138 -0.3118
H -0.5076 0.4872 -2.7799
H 0.1277 0.8474 -0.4079
Cl 1.8146 1.8850 4.3325
C -0.0805 -0.1975 -0.1683
H -2.1975 1.2733 -1.0953
C 2.3598 -0.4957 -0.5726
C -2.2800 0.2582 -1.4552
H 2.4922 0.5715 -0.6957
H 1.0413 -2.0839 -0.1807
H -1.5878 -0.9108 -3.2191
C 0.6722 0.4087 2.4111
H 1.6533 0.0095 2.1861
S -0.7025 -0.2541 1.5559
H -1.4930 -1.7234 -0.8610
H 3.2340 -1.1218 -0.6750
C -1.2664 -0.2128 -2.4619
H -0.4526 1.7625 3.6115
C 0.5012 1.3235 3.3636
SMILES: C=C[C@H](S/C=C/Cl)C1CC1

24
C9H13ClS
C -0.2049 -2.6628 -0.5355
H -0.5524 -3.5082 -1.1113
C -0.6615 -1.4312 -0.7635
H -1.4083 -1.2575 -1.5308
C -2.1505 -0.6627 3.3436
H 1.4538 0.2610 -2.7609
H 0.3698 3.0052 -0.1391
S -1.5913 0.4728 0.9749
H 2.2225 -0.0559 -1.1940
H -2.0768 0.3018 3.8211
C 1.9414 2.0949 -1.5065
H 1.5789 2.7253 -2.3167
H -1.9892 -1.8576 1.6134
C 0.2712 0.8773 -0.9248
C -0.2133 -0.2271 -0.0062
H 2.9864 2.3258 -1.3165
H 0.5845 -0.4949 0.6902
H -0.5397 1.1872 -1.5889
C -1.9198 -0.8683 2.0481
H 0.5325 -2.8509 0.2341
H 1.4703 1.8386 0.6184
C 0.9659 2.1123 -0.3091
Cl -2.6286 -1.9418 4.3987
C 1.5590 0.6168 -1.7389
SMILES: C=C[C@H](S/C=C/Cl)C1CCC1

22
C7H12ClPS
C 0.3286 -1.4577 2.3735
H 1.1634 1.8810 -3.4980
S 0.0586 -0.2454 -1.8754
H 2.5413 -0.5135 0.7468
C 2.2666 -1.4975 0.3633
Cl -0.3761 3.6967 -3.5800
H -0.7202 -1.4484 2.6637
H -2.2930 -0.9552 -0.1354
H 0.8337 -2.2378 2.9426
P 0.4782 -1.8455 0.5853
C -0.2197 -0.2456 -0.0714
C -1.6760 -0.1408 0.2291
H 2.8337 -2.2579 0.9001
H -3.2898 0.9093 1.0832
H 0.7755 -0.4928 2.6189
C -2.2276 0.8792 0.8880
C -0.4852 1.3759 -2.2473
H -1.6281 1.7050 1.2490
H 0.3281 0.5964 0.3604
C 0.2098 2.1548 -3.0741
H 2.5307 -1.5572 -0.6905
H -1.4324 1.6970 -1.8319
SMILES: C=C[C@H](S/C=C/Cl)P(C)C

20
C6H9ClO2S2
S 1.0109 0.7270 -0.4969
H -1.2548 0.0856 2.4213
H 3.8343 0.4781 -0.7609
H 0.3075 2.4899 1.3094
C -0.0057 -0.2154 0.6641
C 3.3352 -0.3736 -1.1973
C 2.0160 -0.5505 -1.1635
C -2.3069 0.1144 -0.9488
O -2.1064 -1.7565 0.8518
O -0.7200 -1.9334 -1.1973
H -1.7078 0.6340 -1.6892
H 0.5932 -1.0272 1.0869
S -1.3247 -1.1297 -0.1746
H -3.1234 -0.4271 -1.4210
C -0.3570 1.9238 1.9470
Cl 4.3855 -1.4925 -1.9747
H -2.6864 0.7920 -0.1896
C -0.5902 0.6265 1.7595
H -0.8231 2.4445 2.7702
H 1.5237 -1.4101 -1.5963
SMILES: C=C[C@H](S/C=C/Cl)S(C)(=O)=O

20
C6H9ClO2S2
H -0.8445 -2.1430 -3.8212
C 0.6646 2.2594 0.1195
O -1.6496 2.0010 1.2865
H -1.4818 -0.8110 -1.8625
S 0.5778 -1.0534 -0.5690
H 0.4380 3.3045 -0.0784
C -0.0042 -0.3224 2.0207
H 1.1581 2.1514 1.0813
H 1.7577 -1.4604 1.7198
C -0.5265 -0.2610 0.6155
H -1.5160 -0.7244 0.5627
O -1.4796 1.4658 -1.1286
C 1.1160 -0.9288 2.4080
S -0.9056 1.4596 0.1859
H 1.2528 1.8307 -0.6852
Cl 1.3639 -2.7446 -3.1527
H 1.4038 -0.9165 3.4487
H -0.6254 0.1947 2.7404
C -0.1808 -2.0037 -2.9843
C -0.5188 -1.2980 -1.9072
SMILES: C=C[C@H](S/C=C\Cl)S(C)(=O)=O